Distorted molecules: calculated positions (Å) and forces (eV/Å, ±0.009); atoms in the order of the SMILES, hydrogens last

C=C/C=C/[C@H]1C[C@H]1SC

Energy above the relaxed shape: 1.400 eV

Positions:
C1 3.348 1.180 1.661
C2 2.362 1.311 0.764
C3 1.051 0.601 1.112
C4 -0.046 0.563 0.310
C5 -1.280 -0.110 0.495
C6 -2.549 0.572 0.125
C7 -2.085 -0.710 -0.533
S8 -1.625 -0.592 -2.232
C9 -0.257 -1.837 -2.202
H10 3.330 0.654 2.576
H11 4.239 1.695 1.422
H12 2.378 1.749 -0.079
H13 0.931 -0.056 2.043
H14 0.016 1.181 -0.655
H15 -1.326 -0.618 1.557
H16 -2.487 1.418 -0.405
H17 -3.424 0.476 0.791
H18 -2.580 -1.604 -0.266
H19 0.567 -1.520 -1.504
H20 -0.586 -2.847 -1.921
H21 0.156 -1.825 -3.180

Forces:
C1 0.179 1.143 -1.668
C2 -2.789 -5.290 7.844
C3 -0.506 -0.810 -0.039
C4 2.793 2.424 -2.094
C5 0.216 -0.833 5.109
C6 -1.615 -3.255 1.999
C7 -0.770 0.298 -1.538
S8 0.779 -0.877 -0.013
C9 0.221 0.646 1.285
H10 -0.469 -0.508 0.671
H11 1.077 0.284 0.035
H12 0.519 3.373 -5.847
H13 0.788 1.191 -1.092
H14 -0.069 -0.916 1.305
H15 0.045 0.707 -2.216
H16 0.255 2.930 -1.932
H17 0.721 0.163 -0.375
H18 -0.557 -0.734 0.163
H19 -0.966 -0.160 -0.511
H20 -0.112 0.434 -0.193
H21 0.259 -0.213 -0.892

C=C[C@H](OC(=O)CC(=C)C)c1ccc(N)cc1

Energy above the relaxed shape: 0.527 eV

Positions:
C1 2.283 -2.340 2.126
C2 1.195 -2.602 1.431
C3 0.731 -1.809 0.212
O4 1.688 -0.728 -0.003
C5 1.748 -0.297 -1.260
O6 1.200 -0.780 -2.203
C7 2.557 1.024 -1.324
C8 1.650 2.200 -1.391
C9 1.730 3.030 -2.414
C10 0.648 2.378 -0.287
C11 -0.619 -1.272 0.407
C12 -1.556 -1.291 -0.670
C13 -2.798 -0.712 -0.533
C14 -3.191 -0.107 0.623
N15 -4.448 0.496 0.799
C16 -2.312 -0.107 1.754
C17 -1.070 -0.715 1.600
H18 2.903 -1.459 1.880
H19 2.591 -2.978 2.986
H20 0.582 -3.466 1.652
H21 0.781 -2.407 -0.700
H22 3.176 1.058 -0.416
H23 3.185 0.921 -2.218
H24 1.098 3.895 -2.529
H25 2.424 2.861 -3.265
H26 0.118 3.289 -0.411
H27 1.194 2.393 0.661
H28 -0.037 1.543 -0.260
H29 -1.243 -1.716 -1.626
H30 -3.494 -0.691 -1.393
H31 -5.081 0.122 0.159
H32 -4.779 0.586 1.720
H33 -2.558 0.344 2.628
H34 -0.345 -0.647 2.406

Forces:
C1 1.215 0.290 1.030
C2 -0.406 -0.044 -1.217
C3 1.304 -0.637 0.679
O4 -0.425 -0.449 0.468
C5 0.734 1.947 0.251
O6 -0.377 -0.617 -0.569
C7 0.290 -1.567 0.187
C8 -0.357 -0.091 0.130
C9 0.583 0.457 -1.691
C10 1.204 -0.572 0.111
C11 -2.495 0.229 -1.288
C12 1.526 -0.141 0.485
C13 -0.854 -0.129 -1.798
C14 -0.020 0.713 3.425
N15 1.834 0.150 -1.111
C16 0.788 -1.721 -3.987
C17 0.672 0.661 0.507
H18 -0.361 -0.702 0.230
H19 -0.313 0.635 -0.820
H20 -0.074 0.022 0.060
H21 -0.178 -0.200 0.244
H22 -0.064 0.077 -0.305
H23 -0.104 0.345 0.278
H24 -0.164 0.076 0.213
H25 -0.433 0.039 0.841
H26 -0.517 0.725 -0.052
H27 -0.250 0.016 0.084
H28 -0.292 -0.217 0.074
H29 -0.170 0.130 0.313
H30 0.487 -0.124 0.517
H31 -1.455 -0.315 -0.765
H32 -0.297 -0.080 0.912
H33 -0.828 1.229 2.423
H34 -0.202 -0.135 0.141

O=C(O)[C@H](NC1CC1)c1ccco1

Energy above the relaxed shape: 0.268 eV

Positions:
O1 2.672 -0.050 1.156
C2 1.617 -0.460 0.842
O3 1.290 -1.790 0.906
C4 0.537 0.344 0.162
N5 -0.780 -0.316 0.271
C6 -1.546 0.114 1.384
C7 -1.343 -0.575 2.686
C8 -2.568 -0.845 1.921
C9 0.878 0.597 -1.273
C10 2.073 0.389 -1.962
C11 1.760 0.828 -3.296
C12 0.489 1.274 -3.298
O13 -0.055 1.127 -2.080
H14 0.354 -1.857 0.619
H15 0.484 1.318 0.712
H16 -1.292 -0.205 -0.598
H17 -1.831 1.159 1.434
H18 -1.399 0.055 3.586
H19 -0.572 -1.350 2.767
H20 -3.532 -0.445 2.288
H21 -2.664 -1.818 1.419
H22 2.970 -0.033 -1.560
H23 2.436 0.799 -4.129
H24 -0.154 1.679 -4.038

Forces:
O1 1.564 0.799 0.729
C2 -1.597 -2.392 -1.185
O3 0.187 0.686 0.237
C4 -1.365 1.514 0.331
N5 0.600 -0.225 -0.774
C6 -0.640 0.039 0.132
C7 1.226 0.193 1.604
C8 -1.629 -0.511 -0.358
C9 2.406 -0.786 0.085
C10 -2.363 0.491 0.177
C11 0.963 -0.204 0.073
C12 0.348 -0.174 -0.305
O13 -0.823 0.139 0.842
H14 0.300 0.243 0.051
H15 0.146 -0.481 -0.425
H16 0.065 0.041 0.185
H17 0.161 0.099 -0.055
H18 -0.089 -0.407 -0.517
H19 -0.390 0.334 -0.213
H20 0.804 -0.222 -0.299
H21 0.165 0.578 0.251
H22 0.186 -0.020 -0.003
H23 -0.010 0.094 -0.182
H24 -0.212 0.168 -0.384

CC(=O)/C=C\c1ccc(C#N)cc1

Energy above the relaxed shape: 5.303 eV

Positions:
C1 2.629 0.759 3.132
C2 1.878 0.371 2.089
O3 1.923 -0.697 1.688
C4 1.053 1.526 1.238
C5 0.254 1.589 0.206
C6 -0.385 0.436 -0.519
C7 -0.188 -1.078 -0.601
C8 -0.877 -1.886 -1.343
C9 -1.730 -1.415 -2.174
C10 -2.523 -2.321 -2.945
N11 -3.022 -3.128 -3.734
C12 -2.129 -0.139 -2.243
C13 -1.662 0.835 -1.342
H14 2.967 -0.040 3.674
H15 1.928 1.322 3.892
H16 3.194 1.653 2.854
H17 1.279 2.348 1.630
H18 -0.247 2.360 0.062
H19 0.681 -1.331 0.125
H20 -0.597 -2.896 -1.399
H21 -2.987 0.176 -2.800
H22 -1.767 1.883 -1.369

Forces:
C1 -0.541 6.203 5.424
C2 -4.260 4.760 -5.251
O3 -0.217 -7.019 -2.471
C4 1.425 -6.726 0.484
C5 1.692 -9.785 0.124
C6 -4.190 -1.888 -2.846
C7 5.452 6.817 6.005
C8 2.747 -3.514 1.287
C9 -5.237 -0.295 -4.094
C10 -2.232 -4.911 -5.177
N11 2.371 4.290 4.352
C12 -1.338 4.450 1.624
C13 5.591 -2.543 1.292
H14 1.871 -1.622 0.972
H15 0.835 -0.967 -1.111
H16 0.971 -0.668 0.175
H17 1.586 7.086 3.282
H18 -3.726 7.318 -1.661
H19 -1.662 -0.330 -1.621
H20 0.091 -1.284 0.252
H21 -0.163 -0.290 -0.716
H22 -1.065 0.918 -0.327

CS(=O)(=O)/C(=C\S)C1CC1

Energy above the relaxed shape: 4.212 eV

Positions:
C1 0.274 -1.435 -1.824
S2 -0.691 0.156 -1.600
O3 -2.098 -0.284 -1.229
O4 -0.342 1.072 -2.641
C5 -0.030 0.824 0.050
C6 0.973 1.506 0.014
S7 2.021 2.268 -1.288
C8 -0.603 0.219 1.192
C9 -0.185 -1.154 1.816
C10 -0.145 0.118 2.494
H11 1.240 -1.211 -1.947
H12 -0.142 -2.103 -1.006
H13 -0.267 -1.830 -2.817
H14 1.299 1.917 0.933
H15 1.098 1.878 -2.283
H16 -1.860 0.332 1.203
H17 0.444 -1.591 1.329
H18 -1.153 -1.742 2.208
H19 0.817 0.514 2.403
H20 -0.692 0.440 3.386

Forces:
C1 -7.227 -0.837 -1.081
S2 -2.508 -2.834 4.170
O3 3.449 1.367 -1.910
O4 -0.729 0.105 -0.901
C5 -6.247 -5.779 -3.028
C6 8.323 6.752 -1.226
S7 -1.872 -1.163 0.004
C8 -8.726 -1.087 -1.242
C9 -11.521 3.019 5.072
C10 3.073 1.891 3.117
H11 3.679 0.452 -0.179
H12 1.200 0.883 -0.815
H13 1.519 0.807 1.976
H14 0.668 0.127 0.994
H15 1.331 0.653 0.804
H16 3.464 -0.447 -0.529
H17 7.683 -4.916 -4.528
H18 2.479 0.865 -1.506
H19 1.838 0.695 1.322
H20 0.127 -0.555 -0.513

C=C[C@@H]1CC[C@@H](Oc2ccccc2)CC1

Energy above the relaxed shape: 2.627 eV

Positions:
C1 -3.043 -1.074 -2.661
C2 -1.732 -1.564 -2.859
C3 -0.783 -1.807 -1.772
C4 -1.248 -1.383 -0.449
C5 -1.175 0.141 -0.257
C6 0.229 0.682 -0.622
O7 1.154 0.165 0.267
C8 1.155 0.836 1.510
C9 2.241 0.193 2.343
C10 2.413 0.776 3.622
C11 1.650 1.756 4.160
C12 0.694 2.371 3.326
C13 0.513 1.842 1.943
C14 0.543 0.233 -1.976
C15 0.578 -1.289 -2.124
H16 -3.473 -0.980 -1.758
H17 -3.627 -1.015 -3.630
H18 -1.424 -1.663 -3.840
H19 -0.692 -2.942 -1.811
H20 -2.173 -1.838 -0.128
H21 -0.527 -1.820 0.369
H22 -1.930 0.565 -0.920
H23 -1.416 0.438 0.775
H24 0.162 1.781 -0.611
H25 2.856 -0.556 2.058
H26 3.085 0.211 4.320
H27 1.736 2.136 5.206
H28 0.103 3.110 3.564
H29 -0.240 2.315 1.365
H30 -0.016 0.710 -2.735
H31 1.604 0.627 -2.169
H32 1.385 -1.629 -1.446
H33 0.920 -1.539 -3.184

Forces:
C1 3.828 -2.136 -5.488
C2 -4.674 2.471 2.047
C3 0.592 -3.366 -1.329
C4 1.985 -0.158 3.798
C5 -0.540 -0.080 0.120
C6 -3.051 0.329 0.112
O7 0.130 1.460 1.612
C8 7.042 -7.671 -1.304
C9 -3.862 5.302 1.920
C10 1.873 -4.117 -0.527
C11 -2.698 3.304 0.262
C12 3.638 -5.392 -2.935
C13 -2.883 5.191 4.054
C14 4.085 -0.055 -1.276
C15 1.476 0.985 -0.745
H16 -1.426 0.525 2.828
H17 0.398 0.207 1.612
H18 0.725 -0.374 -1.873
H19 -0.041 0.918 0.439
H20 -0.578 0.241 -0.338
H21 -0.934 0.633 -1.533
H22 0.146 0.442 0.051
H23 -0.071 -0.288 -0.321
H24 0.403 -0.200 0.183
H25 1.458 -2.259 -1.264
H26 -0.293 0.801 -0.828
H27 0.184 -0.599 -1.049
H28 -2.825 3.741 1.584
H29 -0.511 0.390 -0.407
H30 -1.130 0.431 -0.543
H31 -1.132 -0.569 0.073
H32 -0.628 -0.224 -0.249
H33 -0.689 0.118 1.319

CCCc1cccc(C(=O)N=[N+]=[N-])c1

Energy above the relaxed shape: 8.081 eV

Positions:
C1 -1.743 -1.419 -3.249
C2 -1.079 -0.504 -2.355
C3 -0.418 -1.315 -1.258
C4 0.532 -0.580 -0.316
C5 1.784 -0.496 -0.461
C6 2.656 0.236 0.449
C7 1.889 0.966 1.551
C8 0.567 0.593 1.760
C9 -0.125 1.347 2.785
O10 -1.352 1.283 3.042
N11 0.808 1.981 3.737
N12 0.094 2.539 4.735
N13 -0.217 3.207 5.577
C14 -0.317 0.018 0.700
H15 -2.069 -0.691 -4.201
H16 -2.755 -1.943 -2.948
H17 -1.286 -2.105 -3.903
H18 -1.457 0.173 -1.891
H19 -0.176 -0.102 -2.885
H20 -1.402 -1.982 -0.722
H21 0.240 -2.352 -1.775
H22 2.252 -0.966 -1.210
H23 3.460 0.309 0.178
H24 2.318 1.532 2.106
H25 -1.369 -0.031 0.734

Forces:
C1 -6.026 1.744 -4.233
C2 8.801 -8.008 -3.732
C3 0.303 -5.907 -0.259
C4 -11.544 -0.703 1.012
C5 6.859 2.834 3.551
C6 -19.776 -0.285 5.633
C7 -1.998 -9.962 -9.619
C8 -2.781 1.488 -2.835
C9 -2.456 -0.314 3.787
O10 2.724 0.448 -1.104
N11 -2.631 0.599 1.142
N12 2.135 -0.476 -2.618
N13 -0.375 -0.416 0.192
C14 6.784 0.299 1.710
H15 -0.022 -1.515 2.171
H16 1.984 1.236 -0.050
H17 1.777 -1.098 0.327
H18 -5.709 8.113 4.489
H19 -0.872 0.186 0.077
H20 3.029 2.053 -0.867
H21 -1.822 3.092 1.260
H22 1.553 -1.802 -2.844
H23 15.736 1.914 -4.223
H24 5.123 6.621 6.792
H25 -0.794 -0.141 0.244